**Conformers (calculated, isolated molecules, atoms numbered as in the SMILES, hydrogens last, ±0.004 eV)**

**CC(=O)/C(=N\c1ccccc1)c1cccc2cc(F)c(NN)cc12**

conformer	shape	ΔE (eV)
1	C1-C2-C4-N5 -71°; C4-N5-C6-C7 -58°; C2-C4-C12-C13 -15°; C18-C20-N21-N22 -162°; C20-N21-N22-H38 36°	0.000
2	C1-C2-C4-N5 78°; C4-N5-C6-C7 -124°; C2-C4-C12-C13 -22°; C18-C20-N21-N22 163°; C20-N21-N22-H38 -37°	0.009
3	C1-C2-C4-N5 55°; C4-N5-C6-C7 61°; C2-C4-C12-C13 -130°; C18-C20-N21-N22 -162°; C20-N21-N22-H38 38°	0.088
4	C1-C2-C4-N5 56°; C4-N5-C6-C7 -124°; C2-C4-C12-C13 -133°; C18-C20-N21-N22 162°; C20-N21-N22-H38 -93°	0.090
5	C1-C2-C4-N5 -80°; C4-N5-C6-C7 -59°; C2-C4-C12-C13 -116°; C18-C20-N21-N22 168°; C20-N21-N22-H38 -89°	0.134

**CC(=O)/C(=N\c1cncs1)c1ccc(S(C)(=O)=O)cc1**

conformer	shape	ΔE (eV)
1	C1-C2-C4-N5 -73°; C4-N5-C6-C7 -47°; C2-C4-C11-C12 -170°; C13-C14-S15-C16 -88°	0.000
2	C1-C2-C4-N5 -73°; C4-N5-C6-C7 -45°; C2-C4-C11-C12 -165°; C13-C14-S15-C16 92°	0.017

**CC(=O)/C(=N/c1oc(F)cc1C)N1S[C@](S)(C(=O)CN)C[C@H]1C#N**

conformer	shape	ΔE (eV)
1	C1-C2-C4-N5 -20°; C4-N5-C6-O7 0°; C2-C4-N13-S14 -42°; S14-C15-S16-H32 58°; S14-C15-C17-O18 -106°	0.000
2	C1-C2-C4-N5 -23°; C4-N5-C6-O7 -2°; C2-C4-N13-S14 -41°; S14-C15-S16-H32 60°; S14-C15-C17-O18 -102°	0.028
3	C1-C2-C4-N5 -40°; C4-N5-C6-O7 -133°; C2-C4-N13-S14 -170°; S14-C15-S16-H32 59°; S14-C15-C17-O18 -100°	0.143

**CC(=O)/C(=N/c1oc(F)cc1C)N1S[C@](S)(C(=O)CN)C[C@@H]1C#N**

conformer	shape	ΔE (eV)
1	C1-C2-C4-N5 -16°; C4-N5-C6-O7 -138°; C2-C4-N13-S14 -151°; S14-C15-S16-H32 -35°; S14-C15-C17-O18 -127°	0.000
2	C1-C2-C4-N5 12°; C4-N5-C6-O7 -136°; C2-C4-N13-S14 -150°; S14-C15-S16-H32 174°; S14-C15-C17-O18 -140°	0.018
3	C1-C2-C4-N5 20°; C4-N5-C6-O7 10°; C2-C4-N13-S14 -107°; S14-C15-S16-H32 -83°; S14-C15-C17-O18 92°	0.121
4	C1-C2-C4-N5 46°; C4-N5-C6-O7 -68°; C2-C4-N13-S14 172°; S14-C15-S16-H32 -29°; S14-C15-C17-O18 -131°	0.139
5	C1-C2-C4-N5 -46°; C4-N5-C6-O7 0°; C2-C4-N13-S14 -31°; S14-C15-S16-H32 69°; S14-C15-C17-O18 40°	0.148

**CC(=O)/C(=N\c1oc(F)cc1C)N1S[C@](S)(C(=O)CN)C[C@H]1C#N**

conformer	shape	ΔE (eV)
1	C1-C2-C4-N5 97°; C4-N5-C6-O7 -10°; C2-C4-N13-S14 -19°; S14-C15-S16-H32 59°; S14-C15-C17-O18 -101°	0.000
2	C1-C2-C4-N5 -48°; C4-N5-C6-O7 -26°; C2-C4-N13-S14 -179°; S14-C15-S16-H32 56°; S14-C15-C17-O18 -104°	0.132
3	C1-C2-C4-N5 -50°; C4-N5-C6-O7 -25°; C2-C4-N13-S14 -179°; S14-C15-S16-H32 -77°; S14-C15-C17-O18 -135°	0.174
4	C1-C2-C4-N5 -49°; C4-N5-C6-O7 -24°; C2-C4-N13-S14 -179°; S14-C15-S16-H32 54°; S14-C15-C17-O18 -103°	0.180
5	C1-C2-C4-N5 -65°; C4-N5-C6-O7 -23°; C2-C4-N13-S14 177°; S14-C15-S16-H32 -44°; S14-C15-C17-O18 21°	0.282

**CC(=O)C(=O)[C@]1(C(=O)Oc2c(CO)coc2B(O)O)CC[C@H]1O**

conformer	shape	ΔE (eV)
1	C1-C2-C4-O5 -25°; C2-C4-C6-C7 -49°; C4-C6-C7-O8 -17°; C6-C7-O9-C10 -174°; C7-O9-C10-C11 65°; hydrogen bond O13-H···O3 2.03 Å; hydrogen bond O23-H···O13 2.23 Å	0.000
2	C1-C2-C4-O5 -42°; C2-C4-C6-C7 -60°; C4-C6-C7-O8 13°; C6-C7-O9-C10 179°; C7-O9-C10-C11 103°; hydrogen bond O23-H···O3 2.15 Å	0.078
3	C1-C2-C4-O5 -13°; C2-C4-C6-C7 -170°; C4-C6-C7-O8 -115°; C6-C7-O9-C10 -176°; C7-O9-C10-C11 67°; hydrogen bond O19-H···O23 1.96 Å	0.083
4	C1-C2-C4-O5 -38°; C2-C4-C6-C7 -156°; C4-C6-C7-O8 -125°; C6-C7-O9-C10 175°; C7-O9-C10-C11 -57°; hydrogen bond O23-H···O13 1.90 Å	0.184
5	C1-C2-C4-O5 -4°; C2-C4-C6-C7 -168°; C4-C6-C7-O8 73°; C6-C7-O9-C10 176°; C7-O9-C10-C11 -68°; hydrogen bond O23-H···O8 2.26 Å	0.227